# Vibrations (computed, gas phase, harmonic)

## C=C[C@H](S)N/C=C\c1ccco1, C9H11NOS

Frequencies (harmonic, cm-1): 30, 43, 69, 95, 111, 197, 223, 246, 270, 307, 339, 388, 475, 549, 583, 602, 644, 667, 692, 730, 741, 774, 805, 816, 873, 874, 900, 936, 948, 954, 1001, 1018, 1028, 1042, 1097, 1115, 1179, 1198, 1224, 1241, 1274, 1307, 1316, 1352, 1415, 1429, 1450, 1476, 1553, 1618, 1687, 1708, 2701, 3052, 3152, 3166, 3176, 3216, 3247, 3259, 3270, 3294, 3589
Zero-point energy: 477 kJ/mol
Entropy at 298.15 K (vibrations below 60 cm^-1 counted as 60): 460.3 J/(mol K)
Rotational constants (GHz): 1.601, 0.407, 0.388

## C=C[C@H]([SiH3])N/C=C/Br, C5H10BrNSi

Frequencies (harmonic, cm-1): 50, 93, 101, 133, 154, 181, 219, 263, 268, 354, 416, 507, 544, 594, 646, 662, 732, 799, 873, 929, 932, 943, 945, 958, 963, 1006, 1017, 1113, 1173, 1227, 1249, 1319, 1326, 1339, 1447, 1518, 1679, 1689, 2244, 2262, 2270, 3014, 3144, 3155, 3189, 3242, 3244, 3610
Zero-point energy: 357 kJ/mol
Entropy at 298.15 K (vibrations below 60 cm^-1 counted as 60): 433.1 J/(mol K)
Rotational constants (GHz): 2.814, 0.394, 0.366

## C=C[C@H]([SiH3])N/C=C/C(C)(C)C, C9H19NSi

Frequencies (harmonic, cm-1): 36, 47, 90, 98, 111, 159, 183, 209, 237, 242, 269, 292, 312, 328, 337, 356, 401, 446, 470, 478, 544, 578, 611, 648, 673, 792, 822, 857, 923, 931, 940, 944, 950, 958, 959, 962, 965, 970, 1010, 1017, 1051, 1054, 1112, 1171, 1209, 1243, 1252, 1307, 1318, 1319, 1343, 1360, 1395, 1399, 1425, 1445, 1485, 1490, 1494, 1509, 1510, 1517, 1526, 1683, 1720, 2242, 2254, 2265, 3018, 3020, 3022, 3028, 3094, 3098, 3103, 3104, 3107, 3109, 3141, 3142, 3154, 3182, 3242, 3599
Zero-point energy: 678 kJ/mol
Entropy at 298.15 K (vibrations below 60 cm^-1 counted as 60): 496.0 J/(mol K)
Rotational constants (GHz): 1.738, 0.421, 0.390

## C=C[C@H]([SiH3])N/C=C/C(F)F, C6H11F2NSi

Frequencies (harmonic, cm-1): 39, 54, 88, 98, 107, 152, 189, 216, 258, 290, 322, 400, 448, 481, 534, 583, 601, 618, 650, 695, 805, 851, 930, 933, 944, 958, 962, 966, 1007, 1017, 1058, 1084, 1120, 1160, 1198, 1254, 1288, 1319, 1336, 1352, 1363, 1446, 1451, 1533, 1685, 1725, 2244, 2265, 2270, 3016, 3089, 3148, 3158, 3166, 3205, 3248, 3633
Zero-point energy: 419 kJ/mol
Entropy at 298.15 K (vibrations below 60 cm^-1 counted as 60): 459.4 J/(mol K)
Rotational constants (GHz): 2.140, 0.467, 0.418

## C=C[C@H]([SiH3])N/C=C\C(F)F, C6H11F2NSi

Frequencies (harmonic, cm-1): 23, 41, 73, 94, 109, 155, 201, 224, 299, 321, 356, 361, 491, 515, 580, 614, 631, 651, 679, 695, 758, 846, 935, 941, 949, 959, 963, 965, 1002, 1022, 1025, 1062, 1144, 1152, 1185, 1202, 1280, 1319, 1334, 1374, 1389, 1449, 1454, 1520, 1681, 1712, 2251, 2260, 2268, 3018, 3071, 3144, 3157, 3182, 3234, 3246, 3586
Zero-point energy: 420 kJ/mol
Entropy at 298.15 K (vibrations below 60 cm^-1 counted as 60): 455.8 J/(mol K)
Rotational constants (GHz): 2.002, 0.524, 0.491

## C=C[C@H]([SiH3])N/C=C\F, C5H10FNSi

Frequencies (harmonic, cm-1): 43, 82, 106, 124, 162, 216, 253, 300, 337, 502, 518, 585, 624, 654, 672, 716, 754, 840, 884, 932, 936, 948, 962, 964, 1009, 1020, 1051, 1140, 1182, 1196, 1261, 1320, 1334, 1392, 1452, 1502, 1682, 1737, 2249, 2257, 2268, 3015, 3142, 3156, 3211, 3244, 3268, 3563
Zero-point energy: 363 kJ/mol
Entropy at 298.15 K (vibrations below 60 cm^-1 counted as 60): 411.9 J/(mol K)
Rotational constants (GHz): 2.594, 0.937, 0.799